**Computed conformers (gas phase, atoms numbered as in the SMILES, hydrogens last, ±0.004 eV)**

CC(=O)N[C@H]1C[C@]23CCCC[C@H]2CC[C@@H]3CN[C@@H](O)[C@@H]1C:

| conformer | shape | energy above the lowest (eV) |
| --- | --- | --- |
| 1 | C1-C2-N4-C5 -179°; C2-N4-C5-C6 128°; N17-C18-O19-H47 67°; C6 on C7 axial; C15 on C7 equatorial; C13 on C12 axial | 0.000 |
| 2 | C1-C2-N4-C5 -179°; C2-N4-C5-C6 138°; N17-C18-O19-H47 -65°; C6 on C7 axial; C15 on C7 equatorial; C13 on C12 axial | 0.023 |
| 3 | C1-C2-N4-C5 -175°; C2-N4-C5-C6 126°; N17-C18-O19-H47 -81°; C6 on C7 axial; C15 on C7 equatorial; C13 on C12 axial | 0.060 |
| 4 | C1-C2-N4-C5 179°; C2-N4-C5-C6 -61°; N17-C18-O19-H47 172°; C6 on C7 axial; C15 on C7 equatorial; C13 on C12 axial | 0.099 |
| 5 | C1-C2-N4-C5 -11°; C2-N4-C5-C6 135°; N17-C18-O19-H47 67°; C6 on C7 axial; C15 on C7 equatorial; C13 on C12 axial | 0.157 |

CC[C@H]1Cc2ncc(Sc3ccccc3NO)cc2[C@H](C)C1:

| conformer | shape | energy above the lowest (eV) |
| --- | --- | --- |
| 1 | C1-C2-C3-C4 61°; C7-C8-S9-C10 171°; C8-S9-C10-C11 109°; C14-C15-N16-O17 30°; C15-N16-O17-H37 -125° | 0.000 |
| 2 | C1-C2-C3-C4 60°; C7-C8-S9-C10 -166°; C8-S9-C10-C11 -116°; C14-C15-N16-O17 27°; C15-N16-O17-H37 -124° | 0.014 |
| 3 | C1-C2-C3-C4 60°; C7-C8-S9-C10 150°; C8-S9-C10-C11 -65°; C14-C15-N16-O17 33°; C15-N16-O17-H37 -124° | 0.046 |
| 4 | C1-C2-C3-C4 168°; C7-C8-S9-C10 -137°; C8-S9-C10-C11 51°; C14-C15-N16-O17 -31°; C15-N16-O17-H37 124° | 0.047 |
| 5 | C1-C2-C3-C4 70°; C7-C8-S9-C10 -170°; C8-S9-C10-C11 -114°; C14-C15-N16-O17 28°; C15-N16-O17-H37 -124° | 0.054 |

CC[C@H]1Cc2ncc(Sc3ccccc3NO)cc2[C@@H](C)C1:

| conformer | shape | energy above the lowest (eV) |
| --- | --- | --- |
| 1 | C1-C2-C3-C4 61°; C7-C8-S9-C10 150°; C8-S9-C10-C11 -94°; C14-C15-N16-O17 -33°; C15-N16-O17-H37 125° | 0.000 |
| 2 | C1-C2-C3-C4 175°; C7-C8-S9-C10 -149°; C8-S9-C10-C11 -115°; C14-C15-N16-O17 -29°; C15-N16-O17-H37 125° | 0.078 |
| 3 | C1-C2-C3-C4 174°; C7-C8-S9-C10 -149°; C8-S9-C10-C11 -117°; C14-C15-N16-O17 25°; C15-N16-O17-H37 -123° | 0.103 |
| 4 | C1-C2-C3-C4 173°; C7-C8-S9-C10 26°; C8-S9-C10-C11 -115°; C14-C15-N16-O17 -29°; C15-N16-O17-H37 123° | 0.104 |
| 5 | C1-C2-C3-C4 -55°; C7-C8-S9-C10 -148°; C8-S9-C10-C11 -116°; C14-C15-N16-O17 23°; C15-N16-O17-H37 -123° | 0.117 |

COC(=O)c1cnc(OC)nc1:

| conformer | shape | energy above the lowest (eV) |
| --- | --- | --- |
| 1 | C1-O2-C3-O4 0°; O2-C3-C5-C6 -179°; N7-C8-O9-C10 1° | 0.000 |
| 2 | C1-O2-C3-O4 0°; O2-C3-C5-C6 0°; N7-C8-O9-C10 0° | 0.002 |